Enthalpies of homolysis (calculated, gas phase, 298.15 K, some bonds left out, ±0.5 kcal/mol)

CN(C)C(O)C(=O)OCN

bond	radicals formed	enthalpy of homolysis (kcal/mol)
C-N	C[N]C + NCOC(=O)[CH]O	68.4
C-N	methyl radical ([CH3]) + C[N]C(O)C(=O)OCN	80.0
C-O	CN(C)[CH]C(=O)OCN + hydroxyl radical ([OH])	81.9
C-H	CN(C)[C](O)C(=O)OCN + hydrogen atom ([H])	82.3
C-C	CN(C)[CH]O + NCO[C]=O	86.2
C-N	[CH2]OC(=O)C(O)N(C)C + amino radical ([NH2])	91.3
C-H	[CH2]N(C)C(O)C(=O)OCN + hydrogen atom ([H])	93.8
C-H	CN(C)C(O)C(=O)O[CH]N + hydrogen atom ([H])	97.0
C-O	CN(C)C(O)[C]=O + NC[O]	100.5
N-H	CN(C)C(O)C(=O)OC[NH] + hydrogen atom ([H])	103.7
O-H	CN(C)C([O])C(=O)OCN + hydrogen atom ([H])	108.6

CN(C)C(O)C(=O)OCO

bond	radicals formed	enthalpy of homolysis (kcal/mol)
C-N	C[N]C + O=C([CH]O)OCO	67.6
C-O	CN(C)[CH]C(=O)OCO + hydroxyl radical ([OH])	79.8
C-H	CN(C)[C](O)C(=O)OCO + hydrogen atom ([H])	80.0
C-N	methyl radical ([CH3]) + C[N]C(O)C(=O)OCO	81.4
C-C	CN(C)[CH]O + O=[C]OCO	87.8
C-H	[CH2]N(C)C(O)C(=O)OCO + hydrogen atom ([H])	94.1
C-H	CN(C)C(O)C(=O)O[CH]O + hydrogen atom ([H])	98.3
C-O	CN(C)C(O)[C]=O + [O]CO	99.5
C-O	[CH2]OC(=O)C(O)N(C)C + hydroxyl radical ([OH])	100.6
O-H	CN(C)C(O)C(=O)OC[O] + hydrogen atom ([H])	107.2
O-H	CN(C)C([O])C(=O)OCO + hydrogen atom ([H])	110.1

CN(C)C(O)C(=O)OCc1ccccc1

bond	radicals formed	enthalpy of homolysis (kcal/mol)
C-N	C[N]C + O=C([CH]O)OCc1ccccc1	69.0
C-N	methyl radical ([CH3]) + C[N]C(O)C(=O)OCc1ccccc1	81.9
C-O	CN(C)[CH]C(=O)OCc1ccccc1 + hydroxyl radical ([OH])	82.1
C-H	CN(C)[C](O)C(=O)OCc1ccccc1 + hydrogen atom ([H])	82.2
C-H	CN(C)C(O)C(=O)O[CH]c1ccccc1 + hydrogen atom ([H])	87.3
C-C	CN(C)[CH]O + O=[C]OCc1ccccc1	87.9
C-H	[CH2]N(C)C(O)C(=O)OCc1ccccc1 + hydrogen atom ([H])	95.0
C-O	CN(C)C(O)[C]=O + [O]Cc1ccccc1	101.8
C-C	[CH2]OC(=O)C(O)N(C)C + phenyl radical ([c]1ccccc1)	103.1
O-H	CN(C)C([O])C(=O)OCc1ccccc1 + hydrogen atom ([H])	111.9
C-H	CN(C)C(O)C(=O)OCc1c[c]ccc1 + hydrogen atom ([H])	112.8
C-H	CN(C)C(O)C(=O)OCc1cc[c]cc1 + hydrogen atom ([H])	112.8
C-H	CN(C)C(O)C(=O)OCc1[c]cccc1 + hydrogen atom ([H])	113.1

CN(C)COC(=O)C(O)C#N

bond	radicals formed	enthalpy of homolysis (kcal/mol)
C-C	CN(C)CO[C]=O + N#C[CH]O	76.9
C-H	CN(C)COC(=O)[C](O)C#N + hydrogen atom ([H])	78.9
C-N	methyl radical ([CH3]) + C[N]COC(=O)C(O)C#N	82.6
C-O	CN(C)COC(=O)[CH]C#N + hydroxyl radical ([OH])	83.0
C-N	C[N]C + [CH2]OC(=O)C(O)C#N	86.1
C-O	[CH2]N(C)C + N#CC(O)C([O])=O	92.3
C-H	[CH2]N(C)COC(=O)C(O)C#N + hydrogen atom ([H])	94.9
C-H	CN(C)[CH]OC(=O)C(O)C#N + hydrogen atom ([H])	96.7
C-C	CN(C)COC(=O)[CH]O + [C]#N	99.6
C-O	CN(C)C[O] + N#CC(O)[C]=O	104.0
O-H	CN(C)COC(=O)C([O])C#N + hydrogen atom ([H])	112.3